**Computed conformers (isolated molecules, atoms numbered as in the SMILES, hydrogens last, ±0.4 kJ/mol)**

CC(=O)OCOC(=O)CN[N+](=O)[O-]

{"conformer": "1", "shape": "C1-C2-O4-C5 -170°; C2-O4-C5-O6 76°; O4-C5-O6-C7 85°; C5-O6-C7-O8 14°; O6-C7-C9-N10 27°", "relative_energy_kj_per_mol": 0.00}
{"conformer": "2", "shape": "C1-C2-O4-C5 -179°; C2-O4-C5-O6 79°; O4-C5-O6-C7 -174°; C5-O6-C7-O8 -3°; O6-C7-C9-N10 167°", "relative_energy_kj_per_mol": 2.58}
{"conformer": "3", "shape": "C1-C2-O4-C5 -178°; C2-O4-C5-O6 82°; O4-C5-O6-C7 83°; C5-O6-C7-O8 2°; O6-C7-C9-N10 169°", "relative_energy_kj_per_mol": 4.07}
{"conformer": "4", "shape": "C1-C2-O4-C5 178°; C2-O4-C5-O6 -177°; O4-C5-O6-C7 81°; C5-O6-C7-O8 2°; O6-C7-C9-N10 -168°", "relative_energy_kj_per_mol": 4.86}
{"conformer": "5", "shape": "C1-C2-O4-C5 -179°; C2-O4-C5-O6 80°; O4-C5-O6-C7 -169°; C5-O6-C7-O8 -5°; O6-C7-C9-N10 166°", "relative_energy_kj_per_mol": 6.44}

C[S@@](=O)C(=O)C(=O)[C@H]1CO1

{"conformer": "1", "shape": "C1-S2-C4-O5 58°; S2-C4-C6-O7 -88°; C4-C6-C8-C9 -75°", "relative_energy_kj_per_mol": 0.00}
{"conformer": "2", "shape": "C1-S2-C4-O5 74°; S2-C4-C6-O7 90°; C4-C6-C8-C9 -50°", "relative_energy_kj_per_mol": 2.74}
{"conformer": "3", "shape": "C1-S2-C4-O5 90°; S2-C4-C6-O7 76°; C4-C6-C8-C9 118°", "relative_energy_kj_per_mol": 12.64}

Cc1cc(OCS)ccc1O

{"conformer": "1", "shape": "C3-C4-O5-C6 -179°; C4-O5-C6-S7 -75°; O5-C6-S7-H18 -73°; C9-C10-O11-H21 0°", "relative_energy_kj_per_mol": 0.00}
{"conformer": "2", "shape": "C3-C4-O5-C6 -1°; C4-O5-C6-S7 76°; O5-C6-S7-H18 73°; C9-C10-O11-H21 1°", "relative_energy_kj_per_mol": 0.70}
{"conformer": "3", "shape": "C3-C4-O5-C6 14°; C4-O5-C6-S7 74°; O5-C6-S7-H18 -76°; C9-C10-O11-H21 1°", "relative_energy_kj_per_mol": 1.33}
{"conformer": "4", "shape": "C3-C4-O5-C6 -168°; C4-O5-C6-S7 75°; O5-C6-S7-H18 -74°; C9-C10-O11-H21 -179°", "relative_energy_kj_per_mol": 1.74}
{"conformer": "5", "shape": "C3-C4-O5-C6 7°; C4-O5-C6-S7 180°; O5-C6-S7-H18 -70°; C9-C10-O11-H21 0°", "relative_energy_kj_per_mol": 5.88}

C[C@@]12CCCC[C@]1(C(F)F)c1[nH]cnc12

{"conformer": "1", "shape": "C6-C7-C8-F9 -63°", "relative_energy_kj_per_mol": 0.00}
{"conformer": "2", "shape": "C6-C7-C8-F9 -54°", "relative_energy_kj_per_mol": 6.55}
{"conformer": "3", "shape": "C6-C7-C8-F9 -173°", "relative_energy_kj_per_mol": 9.67}
{"conformer": "4", "shape": "C6-C7-C8-F9 58°", "relative_energy_kj_per_mol": 9.72}
{"conformer": "5", "shape": "C6-C7-C8-F9 -59°", "relative_energy_kj_per_mol": 9.90}

O=[N+]([O-])[C@@H]1CC[C@@H](/C=N\O)CO[C@@H]1Cl

{"conformer": "1", "shape": "O1-N2-C4-C5 -171°; C6-C7-C8-N9 -155°; C8-N9-O10-H22 178°", "relative_energy_kj_per_mol": 0.00}
{"conformer": "2", "shape": "O1-N2-C4-C5 -170°; C6-C7-C8-N9 -78°; C8-N9-O10-H22 -177°", "relative_energy_kj_per_mol": 0.16}
{"conformer": "3", "shape": "O1-N2-C4-C5 10°; C6-C7-C8-N9 58°; C8-N9-O10-H22 179°", "relative_energy_kj_per_mol": 4.95}
{"conformer": "4", "shape": "O1-N2-C4-C5 -168°; C6-C7-C8-N9 73°; C8-N9-O10-H22 179°", "relative_energy_kj_per_mol": 11.36}
{"conformer": "5", "shape": "O1-N2-C4-C5 60°; C6-C7-C8-N9 -156°; C8-N9-O10-H22 178°", "relative_energy_kj_per_mol": 11.37}

O=[N+]([O-])[C@@H]1CC[C@@H](/C=N\O)CO[C@H]1Cl

{"conformer": "1", "shape": "O1-N2-C4-C5 -101°; C6-C7-C8-N9 -80°; C8-N9-O10-H22 -178°", "relative_energy_kj_per_mol": 0.00}
{"conformer": "2", "shape": "O1-N2-C4-C5 74°; C6-C7-C8-N9 71°; C8-N9-O10-H22 180°", "relative_energy_kj_per_mol": 1.77}
{"conformer": "3", "shape": "O1-N2-C4-C5 -107°; C6-C7-C8-N9 -157°; C8-N9-O10-H22 177°", "relative_energy_kj_per_mol": 9.34}
{"conformer": "4", "shape": "O1-N2-C4-C5 73°; C6-C7-C8-N9 -82°; C8-N9-O10-H22 -178°", "relative_energy_kj_per_mol": 12.61}
{"conformer": "5", "shape": "O1-N2-C4-C5 72°; C6-C7-C8-N9 56°; C8-N9-O10-H22 180°", "relative_energy_kj_per_mol": 15.72}